Enthalpies of homolysis, calculated (isolated molecules, 298.15 K, ±0.5 kcal/mol)

CC(Cl)CC[N+](=O)[O-]:

| bond | radicals formed | enthalpy of homolysis (kcal/mol) |
| --- | --- | --- |
| C-N | [CH2]CC(C)Cl + O=[N+][O-] | 62.2 |
| C-Cl | C[CH]CC[N+](=O)[O-] + [Cl] | 85.5 |
| C-C | [CH3] + O=[N+]([O-])CC[CH]Cl | 89.5 |
| C-C | C[CH]Cl + [CH2]C[N+](=O)[O-] | 89.6 |
| C-C | [CH2]C(C)Cl + [CH2][N+](=O)[O-] | 90.7 |
| C-H | CC(Cl)C[CH][N+](=O)[O-] + [H] | 97.1 |
| C-H | C[C](Cl)CC[N+](=O)[O-] + [H] | 97.6 |
| C-H | CC(Cl)[CH]C[N+](=O)[O-] + [H] | 99.9 |
| C-H | [CH2]C(Cl)CC[N+](=O)[O-] + [H] | 102.0 |

N#Cc1ccc(C(N)=O)c(C(N)=O)c1:

| bond | radicals formed | enthalpy of homolysis (kcal/mol) |
| --- | --- | --- |
| C-C | N#Cc1c[c]c(C(N)=O)cc1 + N[C]=O | 97.6 |
| C-C | N#Cc1cc[c]c(C(N)=O)c1 + N[C]=O | 97.7 |
| C-N | N#Cc1ccc(C(N)=O)c([C]=O)c1 + [NH2] | 99.7 |
| C-N | N#Cc1ccc([C]=O)c(C(N)=O)c1 + [NH2] | 99.8 |
| N-H | N#Cc1ccc(C([NH])=O)c(C(N)=O)c1 + [H] | 112.6 |
| C-H | N#Cc1c[c]c(C(N)=O)c(C(N)=O)c1 + [H] | 113.1 |
| C-H | N#Cc1[c]c(C(N)=O)c(C(N)=O)cc1 + [H] | 113.9 |
| N-H | N#Cc1ccc(C(N)=O)c(C([NH])=O)c1 + [H] | 114.3 |
| C-H | N#Cc1[c]cc(C(N)=O)c(C(N)=O)c1 + [H] | 114.8 |
| C-C | [C]#N + NC(=O)c1c[c]ccc1C(N)=O | 132.6 |

C=CCc1ccc(C#CC)[nH]1:

| bond | radicals formed | enthalpy of homolysis (kcal/mol) |
| --- | --- | --- |
| C-H | C=C[CH]c1ccc(C#CC)[nH]1 + [H] | 76.1 |
| C-C | [CH]=C + [CH2]c1ccc(C#CC)[nH]1 | 85.3 |
| C-H | [CH2]C#Cc1ccc(CC=C)[nH]1 + [H] | 86.8 |
| N-H | C=CCC1=CC=C(C#CC)[N]1 + [H] | 89.4 |
| C-C | [CH2]C=C + CC#Cc1cc[c][nH]1 | 96.7 |
| C-H | C=[C]Cc1ccc(C#CC)[nH]1 + [H] | 108.5 |
| C-H | [CH]=CCc1ccc(C#CC)[nH]1 + [H] | 111.3 |
| C-C | [C]#Cc1ccc(CC=C)[nH]1 + [CH3] | 112.5 |
| C-H | C=CCc1[c]cc(C#CC)[nH]1 + [H] | 119.4 |
| C-H | C=CCc1c[c]c(C#CC)[nH]1 + [H] | 119.7 |
| C-C | C=CCc1cc[c][nH]1 + [C]#CC | 147.7 |

CS(=O)(=O)C1CCCC1C(=O)O:

| bond | radicals formed | enthalpy of homolysis (kcal/mol) |
| --- | --- | --- |
| C-S | C[S](=O)=O + O=C(O)C1[CH]CCC1 | 71.3 |
| C-S | [CH3] + O=C(O)C1CCCC1[S](=O)=O | 72.5 |
| C-H | CS(=O)(=O)C1CCC[C]1C(=O)O + [H] | 89.2 |
| C-C | CS(=O)(=O)C1[CH]CCC1 + O=[C]O | 90.3 |
| C-H | CS(=O)(=O)[C]1CCCC1C(=O)O + [H] | 97.2 |
| C-H | CS(=O)(=O)C1[CH]CCC1C(=O)O + [H] | 98.1 |
| C-H | CS(=O)(=O)C1CC[CH]C1C(=O)O + [H] | 98.6 |
| C-H | CS(=O)(=O)C1C[CH]CC1C(=O)O + [H] | 98.8 |
| C-H | [CH2]S(=O)(=O)C1CCCC1C(=O)O + [H] | 104.4 |
| C-O | CS(=O)(=O)C1CCCC1[C]=O + [OH] | 109.8 |
| O-H | CS(=O)(=O)C1CCCC1C([O])=O + [H] | 110.3 |

c1ncc2c(n1)SC2:

| bond | radicals formed | enthalpy of homolysis (kcal/mol) |
| --- | --- | --- |
| C-H | [CH]1Sc2ncncc21 + [H] | 92.5 |
| C-H | [c]1ncnc2c1CS2 + [H] | 106.5 |
| C-H | [c]1ncc2c(n1)SC2 + [H] | 108.8 |

c1cncc(OCc2ccc3nnccc3c2)c1:

| bond | radicals formed | enthalpy of homolysis (kcal/mol) |
| --- | --- | --- |
| C-O | [O]c1cccnc1 + [CH2]c1ccc2nnccc2c1 | 53.8 |
| C-H | [CH](Oc1cccnc1)c1ccc2nnccc2c1 + [H] | 83.4 |
| C-C | [CH2]Oc1cccnc1 + [c]1ccc2nnccc2c1 | 101.2 |
| C-O | [c]1cccnc1 + [O]Cc1ccc2nnccc2c1 | 101.3 |
| C-H | [c]1ncccc1OCc1ccc2nnccc2c1 + [H] | 105.3 |
| C-H | [c]1ccc(OCc2ccc3nnccc3c2)cn1 + [H] | 108.7 |
| C-H | [c]1cc2cc(COc3cccnc3)ccc2nn1 + [H] | 110.7 |
| C-H | [c]1cnnc2ccc(COc3cccnc3)cc12 + [H] | 111.8 |
| C-H | [c]1ccncc1OCc1ccc2nnccc2c1 + [H] | 112.2 |
| C-H | [c]1cc2nnccc2cc1COc1cccnc1 + [H] | 112.8 |
| C-H | [c]1cncc(OCc2ccc3nnccc3c2)c1 + [H] | 112.9 |
| C-H | [c]1c(COc2cccnc2)ccc2nnccc12 + [H] | 113.5 |
| C-H | [c]1cc(COc2cccnc2)cc2ccnnc12 + [H] | 115.4 |